A distorted molecule: calculated positions (Å), displacements from the relaxed shape (Å), forces (eV/Å, ±0.009) and work on the way back, half of force times distance (eV); atoms in the order of the SMILES, hydrogens last

**F/C=C/C=C/C=C/c1ccc(F)cc1**

atom  x (Å)   y (Å)   z (Å)   dx (Å)  dy (Å)  dz (Å)  Fx (eV/Å)  Fy (eV/Å)  Fz (eV/Å)  work (eV)
F1    5.538   -1.890  -3.417  0.017   0.014   0.014   -0.029     -0.016     0.074      0.000
C2    4.255   -1.906  -3.037  0.020   0.001   0.018   -0.469     -0.922     -0.720     0.012
C3    3.783   -1.081  -2.123  0.001   -0.014  0.002   0.469      1.503      1.140      0.009
C4    2.389   -1.023  -1.691  -0.009  0.033   0.017   0.614      -4.065     -3.538     0.100
C5    1.939   -0.247  -0.776  0.029   -0.027  -0.005  -3.459     1.687      2.213      0.078
C6    0.542   -0.159  -0.301  0.013   0.048   0.049   1.827      -5.618     -5.433     0.256
C7    0.073   0.609   0.568   0.019   -0.032  -0.014  -1.891     4.215      4.102      0.114
C8    -1.293  0.736   1.054   0.027   0.008   -0.016  -2.314     -1.661     -0.276     0.036
C9    -1.632  1.633   2.078   -0.014  -0.018  0.000   1.404      1.015      0.076      0.019
C10   -2.906  1.801   2.599   -0.003  0.021   0.008   -0.039     -1.161     -0.702     0.015
C11   -3.884  0.953   2.087   0.012   -0.017  0.008   -0.546     1.402      0.856      0.012
F12   -5.144  1.106   2.558   -0.001  0.027   -0.008  0.169      -0.187     -0.055     0.002
C13   -3.671  0.061   1.081   -0.022  0.017   0.003   2.092      -0.777     -0.800     0.031
C14   -2.365  -0.114  0.564   -0.004  -0.044  -0.015  0.266      2.404      1.742      0.066
H15   3.658   -2.671  -3.555  0.011   -0.026  0.026   0.409      0.438      0.205      0.001
H16   4.501   -0.370  -1.643  0.027   0.000   0.027   -0.678     -0.642     -0.497     0.016
H17   1.706   -1.798  -2.190  -0.021  -0.032  -0.008  0.877      1.223      0.783      0.032
H18   2.521   0.475   -0.344  -0.057  -0.017  -0.047  1.887      1.587      1.020      0.091
H19   -0.103  -0.928  -0.800  0.025   0.000   0.023   0.369      0.723      0.487      -0.010
H20   0.725   1.336   1.012   -0.027  -0.005  -0.017  0.465      0.320      0.277      0.009
H21   -0.828  2.300   2.453   -0.001  0.022   -0.015  -0.564     -0.539     -0.219     0.004
H22   -3.132  2.505   3.373   0.004   0.015   0.003   -0.060     0.196      0.174      -0.002
H23   -4.449  -0.554  0.722   0.008   0.012   0.017   -0.853     -0.432     -0.268     0.008
H24   -2.176  -0.797  -0.217  -0.006  -0.007  -0.014  0.050      -0.692     -0.639     -0.007

Sum of the work: 0.893 eV. Energy above the relaxed shape: 0.866 eV